Calculated bond dissociation enthalpies (isolated molecules, 298.15 K, ±0.5 kcal/mol)

**C=CC=C(C(=O)CCl)C1CCC1**

bond: radicals formed | bond dissociation enthalpy (kcal/mol)
C-C: [CH]=C (vinyl radical) + [CH]=C(C(=O)CCl)C1CCC1 | 114.6
C-H: [CH]=CC=C(C(=O)CCl)C1CCC1 + [H] (hydrogen atom) | 112.0
C-H: C=CC=C(C(=O)CCl)C1[CH]CC1 + [H] (hydrogen atom) | 101.0
C-H: C=CC=C(C(=O)CCl)C1C[CH]C1 + [H] (hydrogen atom) | 100.4
C-C: C=CC=[C]C(=O)CCl + [CH]1CCC1 | 99.8
C-H: C=C[C]=C(C(=O)CCl)C1CCC1 + [H] (hydrogen atom) | 98.3
C-H: C=[C]C=C(C(=O)CCl)C1CCC1 + [H] (hydrogen atom) | 96.1
C-C: C=CC=[C]C1CCC1 + O=[C]CCl | 92.0
C-H: C=CC=C(C(=O)[CH]Cl)C1CCC1 + [H] (hydrogen atom) | 91.3
C-H: C=CC=C([C]1CCC1)C(=O)CCl + [H] (hydrogen atom) | 80.9
C-C: C=CC=C([C]=O)C1CCC1 + [CH2]Cl | 77.1
C-Cl: [CH2]C(=O)C(=CC=C)C1CCC1 + [Cl] (chlorine atom) | 76.0

**C#Cc1cnc(Cl)nc1**

C-C: [C]#C + Clc1nc[c]cn1 | 141.4
C-H: [C]#Cc1cnc(Cl)nc1 + [H] (hydrogen atom) | 132.5
C-H: C#Cc1[c]nc(Cl)nc1 + [H] (hydrogen atom) | 108.5
C-Cl: C#Cc1cn[c]nc1 + [Cl] (chlorine atom) | 93.7

**CCCC(C)CNC(C)=O**

N-H: CCCC(C)C[N]C(C)=O + [H] (hydrogen atom) | 106.5
C-H: [CH2]C(CCC)CNC(C)=O + [H] (hydrogen atom) | 101.4
C-H: [CH2]CCC(C)CNC(C)=O + [H] (hydrogen atom) | 101.3
C-H: CC[CH]C(C)CNC(C)=O + [H] (hydrogen atom) | 98.5
C-H: [CH2]C(=O)NCC(C)CCC + [H] (hydrogen atom) | 98.4
C-H: CCC[C](C)CNC(C)=O + [H] (hydrogen atom) | 97.6
C-H: C[CH]CC(C)CNC(C)=O + [H] (hydrogen atom) | 97.5
C-N: CCCC(C)C[NH] + C[C]=O (acetyl radical) | 96.2
C-N: [CH2]C(C)CCC + CC([NH])=O | 96.2
C-H: CCCC(C)[CH]NC(C)=O + [H] (hydrogen atom) | 94.7
C-C: [CH3] (methyl radical) + [CH2]CC(C)CNC(C)=O | 89.0
C-C: CCC[CH]CNC(C)=O + [CH3] (methyl radical) | 88.2
C-C: [CH2]C (ethyl radical) + [CH2]C(C)CNC(C)=O | 88.1
C-C: CCCC(C)CN[C]=O + [CH3] (methyl radical) | 88.1
C-C: [CH2]CC + C[CH]CNC(C)=O | 88.0
C-C: C[CH]CCC + [CH2]NC(C)=O | 81.8